## Enthalpies of homolysis of O=C1NC(=O)C(CF)C1[SiH3] (computed, isolated molecules, 298.15 K, machine-learned potential, ±2 kJ/mol)

bond: radicals formed, enthalpy of homolysis (kJ/mol)
C-C: O=C1[CH]C([SiH3])C(=O)N1 + [CH2]F, 351
C-F: [CH2]C1C(=O)NC(=O)C1[SiH3] + fluorine atom ([F]), 473
C-Si: O=C1[CH]C(CF)C(=O)N1 + [SiH3], 343
N-H: O=C1[N]C(=O)C(CF)C1[SiH3] + hydrogen atom ([H]), 517
C-H: O=C1NC(=O)C([SiH3])[C]1CF + hydrogen atom ([H]), 381
C-H: O=C1NC(=O)C([CH]F)C1[SiH3] + hydrogen atom ([H]), 421
C-H: O=C1NC(=O)C(CF)[C]1[SiH3] + hydrogen atom ([H]), 388
Si-H: O=C1NC(=O)C(CF)C1[SiH2] + hydrogen atom ([H]), 388